## Reaction energies, calculated (gas phase, 298.15 K, from a machine-learned potential, ±0.02 eV)

reaction: type, ΔH (eV), ΔG (eV)
- CCCOCBr + Cl = CCCOCCl + Br: exchange of bromine for chlorine, 0.080, 0.076